Proton affinities of CC(C)(C)CC#CCO, computed (gas phase, 298.15 K, ±0.5 kcal/mol)

ion formed	atom	proton affinity (kcal/mol)
CC(C)(C)CC#CC[OH2+]	O	187.7